## Molecules in contact (calculated, isolated molecules, best geometry found, against the relaxed molecules far apart, ±0.004 eV)

pair,interaction energy (eV)
C#C/C=C/C[SiH3] with fluoroform (FC(F)F),-0.163
C=CCC=O with methylamine (CN),-0.203